Computed conformers of CSCOC[Si@@](C[Si](C)(C)C)(c1nonc1NNC(=O)O)[C@@H](C)O (gas phase, atoms numbered as in the SMILES, hydrogens last, ±0.1 kcal/mol)

conformer: shape, energy above the lowest (kcal/mol)
- 1: C1-S2-C3-O4 -70°; S2-C3-O4-C5 -74°; C3-O4-C5-Si6 -176°; O4-C5-Si6-C7 -46°; C5-Si6-C7-Si8 -65°; hydrogen bond N17-H···O4 1.91 Å; hydrogen bond O24-H···N13 2.19 Å, 0.00
- 2: C1-S2-C3-O4 68°; S2-C3-O4-C5 -172°; C3-O4-C5-Si6 165°; O4-C5-Si6-C7 163°; C5-Si6-C7-Si8 69°; hydrogen bond N17-H···O24 2.00 Å; hydrogen bond O24-H···O20 1.98 Å, 0.62
- 3: C1-S2-C3-O4 -69°; S2-C3-O4-C5 -67°; C3-O4-C5-Si6 -159°; O4-C5-Si6-C7 -175°; C5-Si6-C7-Si8 -74°; hydrogen bond N17-H···O4 1.92 Å, 2.72
- 4: C1-S2-C3-O4 73°; S2-C3-O4-C5 -175°; C3-O4-C5-Si6 -176°; O4-C5-Si6-C7 -157°; C5-Si6-C7-Si8 -69°; hydrogen bond N17-H···O4 2.00 Å, 3.53
- 5: C1-S2-C3-O4 66°; S2-C3-O4-C5 88°; C3-O4-C5-Si6 -82°; O4-C5-Si6-C7 -35°; C5-Si6-C7-Si8 -66°; hydrogen bond O24-H···N13 2.18 Å, 4.99